## Conformers (calculated, isolated molecules, atoms numbered as in the SMILES, hydrogens last, ±0.1 kcal/mol)

### OB(O)[C@@H]1CC[C@H]2C[C@@H](Br)C[C@@H]2N1

conformer: shape | ΔE (kcal/mol)
1: H14-O1-B2-O3 178°; O1-B2-O3-H15 178°; O1-B2-C4-C5 97°; B2 on C4 equatorial; C8 on C7 equatorial; C11 on C12 equatorial; hydrogen bond O1-H···N13 2.23 Å | 0.00
2: H14-O1-B2-O3 -178°; O1-B2-O3-H15 1°; O1-B2-C4-C5 -15°; B2 on C4 equatorial; C8 on C7 equatorial; C11 on C12 equatorial | 0.27
3: H14-O1-B2-O3 -178°; O1-B2-O3-H15 -179°; O1-B2-C4-C5 -29°; B2 on C4 equatorial; C8 on C7 equatorial; C11 on C12 equatorial; hydrogen bond O3-H···N13 2.22 Å | 0.74
4: H14-O1-B2-O3 1°; O1-B2-O3-H15 1°; O1-B2-C4-C5 -26°; B2 on C4 equatorial; C8 on C7 equatorial; C11 on C12 equatorial | 2.91

### OB(O)[C@@H]1CC[C@@H]2CC[C@@]21S[C@@H]1CCSC1

1: H17-O1-B2-O3 1°; O1-B2-O3-H18 178°; O1-B2-C4-C5 -17°; C9-C10-S11-C12 169°; C10-S11-C12-C13 -139° | 0.00
2: H17-O1-B2-O3 1°; O1-B2-O3-H18 179°; O1-B2-C4-C5 -14°; C9-C10-S11-C12 43°; C10-S11-C12-C13 -103° | 1.11
3: H17-O1-B2-O3 4°; O1-B2-O3-H18 0°; O1-B2-C4-C5 -121°; C9-C10-S11-C12 -84°; C10-S11-C12-C13 -178° | 5.14
4: H17-O1-B2-O3 -1°; O1-B2-O3-H18 3°; O1-B2-C4-C5 44°; C9-C10-S11-C12 -179°; C10-S11-C12-C13 -63° | 5.69

### OB(O)[C@@H]1CC[C@H]2CCC[C@H]21

1: H12-O1-B2-O3 -1°; O1-B2-O3-H13 179°; O1-B2-C4-C5 20° | 0.00
2: H12-O1-B2-O3 -1°; O1-B2-O3-H13 1°; O1-B2-C4-C5 162° | 2.38
3: H12-O1-B2-O3 -180°; O1-B2-O3-H13 179°; O1-B2-C4-C5 104° | 2.72
4: H12-O1-B2-O3 1°; O1-B2-O3-H13 -1°; O1-B2-C4-C5 -20° | 3.62

### OB(O)[C@@H]1CC[C@@H]2CCCC[C@@H]2[C@]1(O)Cl

1: H16-O1-B2-O3 -1°; O1-B2-O3-H17 178°; O1-B2-C4-C5 -18°; C12-C13-O14-H33 -56°; B2 on C4 equatorial; C8 on C7 axial; C11 on C12 equatorial; O14 on C13 equatorial; Cl15 on C13 axial; C6 on C7 equatorial; C13 on C12 axial; hydrogen bond O3-H···O14 1.97 Å | 0.00
2: H16-O1-B2-O3 -2°; O1-B2-O3-H17 7°; O1-B2-C4-C5 -7°; C12-C13-O14-H33 171°; B2 on C4 equatorial; C8 on C7 axial; C11 on C12 equatorial; O14 on C13 equatorial; Cl15 on C13 axial; C6 on C7 equatorial; C13 on C12 axial; hydrogen bond O14-H···O3 1.94 Å | 2.98
3: H16-O1-B2-O3 176°; O1-B2-O3-H17 0°; O1-B2-C4-C5 178°; C12-C13-O14-H33 -49° | 5.35
4: H16-O1-B2-O3 4°; O1-B2-O3-H17 -3°; O1-B2-C4-C5 -164°; C12-C13-O14-H33 -55°; B2 on C4 equatorial; C8 on C7 axial; C11 on C12 equatorial; O14 on C13 equatorial; Cl15 on C13 axial; C6 on C7 equatorial; C13 on C12 axial | 8.24